**Geometry and vibrations, calculated (gas phase, Å, at the energy minimum)**

C[S@](=O)[C@H]1COC(=O)[C@H]1C1CCC1, C9H14O3S:

27
C[S@](=O)[C@H]1COC(=O)[C@H]1C1CCC1 C9H14O3S
H 2.9751 -0.7113 -1.4393
O -0.3023 0.4019 2.3502
H -2.1327 0.8431 -0.6374
C -1.1577 0.8108 -0.1480
C 2.1722 -2.4140 -0.1577
C 1.0034 -0.6244 -0.3251
O 0.1928 2.3978 -1.2494
C 0.4175 1.2108 -1.8696
H -3.6382 0.9967 1.2775
H -2.4552 2.1577 1.9758
H 1.4649 0.0476 0.4005
H -1.2899 2.9993 0.0188
H 1.6464 -1.6461 -2.1408
H -3.0877 0.8209 2.9632
H 2.3083 -3.4320 -0.5132
C -0.1535 0.0726 -1.0374
S -1.4470 0.0444 1.4773
H 2.9271 -2.1933 0.5947
H 0.1262 2.2662 0.8165
O 1.0121 1.1340 -2.9027
C -2.8005 1.1264 1.9606
H -0.6377 -0.6399 -1.7039
C -0.5488 2.2075 -0.0375
H -0.0100 -2.5575 -0.1988
H 0.5653 -2.0263 1.4012
C 0.7666 -2.0052 0.3333
C 2.0833 -1.2875 -1.2088

Harmonic vibrations (cm^-1): 54, 72, 92, 110, 133, 160, 163, 211, 226, 234, 258, 330, 359, 382, 474, 527, 563, 649, 694, 700, 714, 778, 793, 823, 886, 914, 940, 943, 954, 966, 969, 980, 1030, 1065, 1080, 1086, 1108, 1125, 1160, 1195, 1207, 1228, 1232, 1258, 1261, 1273, 1276, 1285, 1291, 1306, 1324, 1336, 1402, 1403, 1455, 1477, 1481, 1491, 1517, 1535, 1847, 3046, 3050, 3063, 3065, 3070, 3071, 3073, 3094, 3124, 3131, 3139, 3141, 3153, 3160
Zero-point energy: 6.085 eV
Entropy at 298.15 K (vibrations below 60 cm^-1 counted as 60): 474.1 J/(mol K)
Rotational constants (GHz): 0.939, 0.644, 0.425

C[S@](=O)[C@H]1COC(=O)[C@@H]1C1CCC1, C9H14O3S:

27
C[S@](=O)[C@H]1COC(=O)[C@@H]1C1CCC1 C9H14O3S
H -0.6660 -1.2096 0.4289
C 2.8043 -1.7828 -0.6928
C -0.7797 0.9129 0.1596
C 1.6580 -0.8832 -1.2040
H -2.0028 2.2708 1.3845
C -0.2280 -0.1597 2.2018
O -1.2218 0.7267 2.4682
H 1.8935 -0.0795 -1.8987
H 1.3991 -2.6429 0.7472
H -0.0745 1.7355 0.0190
H 1.9539 0.3522 0.5652
C 2.1005 -1.8109 0.6814
O -2.5499 -0.4839 -1.2223
S -1.5289 0.5655 -1.4576
H 0.8472 -1.4843 -1.6184
C -2.4110 2.1231 -1.6264
H -1.6991 2.9471 -1.6104
H -3.1436 2.2147 -0.8277
C -0.0734 -0.3264 0.6995
H 2.7013 -1.7837 1.5850
C -1.8044 1.2117 1.2512
H -2.9175 2.0889 -2.5872
H -2.7339 0.6726 1.0619
H 2.9714 -2.7287 -1.2012
H 3.7435 -1.2339 -0.6438
O 0.3995 -0.6932 3.0667
C 1.3624 -0.5188 0.2703

Harmonic vibrations (cm^-1): 37, 62, 72, 103, 125, 163, 168, 218, 224, 248, 285, 318, 351, 383, 465, 513, 569, 604, 673, 697, 713, 782, 801, 816, 898, 918, 936, 941, 950, 962, 965, 997, 1043, 1076, 1084, 1104, 1113, 1127, 1160, 1198, 1204, 1208, 1242, 1256, 1261, 1263, 1275, 1288, 1302, 1313, 1334, 1338, 1400, 1414, 1453, 1479, 1482, 1492, 1518, 1528, 1849, 3009, 3040, 3045, 3053, 3058, 3061, 3067, 3069, 3113, 3130, 3139, 3146, 3150, 3160
Zero-point energy: 6.075 eV
Entropy at 298.15 K (vibrations below 60 cm^-1 counted as 60): 478.2 J/(mol K)
Rotational constants (GHz): 0.940, 0.584, 0.402